Computed electron affinities of radicals (gas phase, 298.15 K, ±0.4 kcal/mol):

radical          anion             electron affinity (kcal/mol)
C=CO[CH]S(C)=O   C=CO[CH-]S(C)=O   40.4
[CH2]S(=O)COC=C  C=COCS([CH2-])=O  48.1